Bonds broken and formed, computed (gas phase, 298.15 K, bond dissociation enthalpies in kJ/mol, machine-learned potential, ±2 kJ/mol)

Nc1ccc(C[SiH2]c2ccco2)cc1 + F → Fc1ccco1 + Nc1ccc(C[SiH3])cc1
Broken: C-Si in Nc1ccc(C[SiH2]c2ccco2)cc1 459.9, F-H in F 570.3
Formed: C-F in Fc1ccco1 546.6, Si-H in Nc1ccc(C[SiH3])cc1 385.1
ΔH = 1030.2 - 931.7 = 98.5 kJ/mol

O=C(O)C[SiH2]C[N+](=O)[O-] + O → O=[N+]([O-])C[SiH2]CO + O=CO
Broken: C-C in O=C(O)C[SiH2]C[N+](=O)[O-] 386.1, O-H in O 496.4
Formed: C-O in O=[N+]([O-])C[SiH2]CO 365.5, C-H in O=CO 411.6
ΔH = 882.5 - 777.1 = 105.4 kJ/mol